## Bonds broken and formed (computed, isolated molecules, 298.15 K, bond dissociation enthalpies in kcal/mol, from a machine-learned potential, ±0.5 kcal/mol)

CCc1cnc(CO)nc1 + hydrogen fluoride, F → fluoromethane, CF + Cc1cnc(CO)nc1
Broken: C-C in CCc1cnc(CO)nc1 78.6, F-H in hydrogen fluoride, F 136.3
Formed: C-F in fluoromethane, CF 110.3, C-H in Cc1cnc(CO)nc1 90.6
ΔH = 214.9 - 200.9 = 14.0 kcal/mol

CC(=O)C(=O)C[SiH3] + water, O → O=C(CO)C(=O)C[SiH3] + hydrogen, [H][H]
Broken: C-H in CC(=O)C(=O)C[SiH3] 95.1, O-H in water, O 118.6
Formed: C-O in O=C(CO)C(=O)C[SiH3] 87.5, H-H in hydrogen, [H][H] 104.1
ΔH = 213.7 - 191.6 = 22.1 kcal/mol

C[Si](C)(C)CNC(=O)CN + water, O → C[Si](C)(C)CO + NCC(N)=O
Broken: C-N in C[Si](C)(C)CNC(=O)CN 93.2, O-H in water, O 118.6
Formed: C-O in C[Si](C)(C)CO 87.2, N-H in NCC(N)=O 113.4
ΔH = 211.8 - 200.6 = 11.2 kcal/mol